# Calculated reaction enthalpies from bond strengths (isolated molecules, 298.15 K, bond dissociation enthalpies in kcal/mol, ±0.5 kcal/mol)

C=CC=CC=CN + F -> C=CC=CF + C=CN; broken C-C in C=CC=CC=CN 119.8, F-H in F 136.3; formed C-F in C=CC=CF 124.4, C-H in C=CN 112.8; ΔH 256.1 - 237.2 = 18.9 kcal/mol

C=CSC(Cl)C=C + BrBr -> Br + C=CC(Cl)SC=CBr; broken H-C in C=CSC(Cl)C=C 111.0, Br-Br in BrBr 46.0; formed H-Br in Br 87.2, C-Br in C=CC(Cl)SC=CBr 80.9; ΔH 157.0 - 168.1 = -11.1 kcal/mol

O=CCc1ccncc1 + C -> CC(C=O)c1ccncc1 + [H][H]; broken C-H in O=CCc1ccncc1 84.1, C-H in C 104.7; formed C-C in CC(C=O)c1ccncc1 74.0, H-H in [H][H] 104.1; ΔH 188.8 - 178.1 = 10.7 kcal/mol